Isomers of C7H9BrF2, calculated (isolated molecules, 298.15 K, ±0.2 kcal/mol)

isomer	enthalpy above the lowest of these (kcal/mol)
FC(F)[C@H]1CCC=C[C@H]1Br	0.0
FC(F)[C@H]1CCC=C[C@@H]1Br	0.4